Acidities, computed (gas phase, 298.15 K, ±2 kJ/mol)

**COC(=O)C(CCS)CC(=O)O**

ion formed	atom	deprotonation enthalpy (kJ/mol)
COC(=O)C(CCS)CC(=O)[O-]	O	1404.4
COC(=O)C(CC[S-])CC(=O)O	S	1431.0
COC(=O)[C-](CCS)CC(=O)O	C	1444.9
COC(=O)C([CH-]C(=O)O)CCS	C	1500.9

**COC(=O)CC(C)CCN(C)C**

ion formed	atom	deprotonation enthalpy (kJ/mol)
COC(=O)[CH-]C(C)CCN(C)C	C	1551.1